**Conformers of CC(=O)N/C=C(\O)CB(O)O (computed, gas phase, atoms numbered as in the SMILES, hydrogens last, ±0.4 kJ/mol)**

| conformer | shape | relative energy (kJ/mol) |
| --- | --- | --- |
| 1 | C1-C2-N4-C5 -179°; C2-N4-C5-C6 -179°; C5-C6-O7-H17 149°; C5-C6-C8-B9 -128°; C6-C8-B9-O10 147°; hydrogen bond O7-H···O11 1.96 Å | 0.00 |
| 2 | C1-C2-N4-C5 180°; C2-N4-C5-C6 -178°; C5-C6-O7-H17 -170°; C5-C6-C8-B9 -100°; C6-C8-B9-O10 -151° | 3.77 |
| 3 | C1-C2-N4-C5 -1°; C2-N4-C5-C6 -180°; C5-C6-O7-H17 152°; C5-C6-C8-B9 -128°; C6-C8-B9-O10 -41°; hydrogen bond O7-H···O10 1.96 Å | 10.95 |